Conformers (computed, isolated molecules, atoms numbered as in the SMILES, hydrogens last, ±0.1 kcal/mol)

O=[N+]([O-])c1cccc(Cl)c1NO

conformer: shape, ΔE (kcal/mol)
1: O1-N2-C4-C5 -37°; C8-C10-N11-O12 139°; C10-N11-O12-H17 106°; hydrogen bond O12-H···O3 2.10 Å, 0.00
2: O1-N2-C4-C5 -21°; C8-C10-N11-O12 64°; C10-N11-O12-H17 -110°; hydrogen bond N11-H···O3 1.92 Å, 0.67

C/C=C/COS(=O)(=O)O

1: C2-C3-C4-O5 116°; C3-C4-O5-S6 -70°; C4-O5-S6-O7 -166°; O5-S6-O9-H17 -72°, 0.00
2: C2-C3-C4-O5 -119°; C3-C4-O5-S6 -179°; C4-O5-S6-O7 174°; O5-S6-O9-H17 -83°, 0.59

C/C=C\COS(=O)(=O)O

1: C2-C3-C4-O5 117°; C3-C4-O5-S6 -70°; C4-O5-S6-O7 -166°; O5-S6-O9-H17 -71°, 0.00
2: C2-C3-C4-O5 -109°; C3-C4-O5-S6 90°; C4-O5-S6-O7 35°; O5-S6-O9-H17 -78°, 0.85
3: C2-C3-C4-O5 -120°; C3-C4-O5-S6 -180°; C4-O5-S6-O7 -40°; O5-S6-O9-H17 85°, 1.16
4: C2-C3-C4-O5 -123°; C3-C4-O5-S6 -180°; C4-O5-S6-O7 39°; O5-S6-O9-H17 -84°, 1.17
5: C2-C3-C4-O5 -121°; C3-C4-O5-S6 177°; C4-O5-S6-O7 174°; O5-S6-O9-H17 -84°, 1.17

CCC(=O)c1ccc(C(N)=O)c2ccnc(C(F)(F)F)c12

1: C1-C2-C3-O4 -10°; C2-C3-C5-C6 52°; C7-C8-C9-N10 -43°; C8-C9-N10-H29 -19°; N15-C16-C17-F18 -37°, 0.00
2: C1-C2-C3-O4 -9°; C2-C3-C5-C6 56°; C7-C8-C9-N10 42°; C8-C9-N10-H29 175°; N15-C16-C17-F18 -153°, 0.14
3: C1-C2-C3-O4 10°; C2-C3-C5-C6 -53°; C7-C8-C9-N10 -134°; C8-C9-N10-H29 16°; N15-C16-C17-F18 -86°, 1.20
4: C1-C2-C3-O4 139°; C2-C3-C5-C6 -47°; C7-C8-C9-N10 -43°; C8-C9-N10-H29 -19°; N15-C16-C17-F18 37°, 1.64

C[C@H](CO)CCS(C)(=O)=O

1: C1-C2-C3-O4 -63°; C2-C3-O4-H17 -91°; C1-C2-C5-C6 -172°; C2-C5-C6-S7 -114°; C5-C6-S7-C8 -67°; hydrogen bond O4-H···O9 1.96 Å, 0.00
2: C1-C2-C3-O4 -62°; C2-C3-O4-H17 -92°; C1-C2-C5-C6 -173°; C2-C5-C6-S7 -115°; C5-C6-S7-C8 178°; hydrogen bond O4-H···O10 1.98 Å, 0.26
3: C1-C2-C3-O4 177°; C2-C3-O4-H17 -44°; C1-C2-C5-C6 -178°; C2-C5-C6-S7 58°; C5-C6-S7-C8 53°; hydrogen bond O4-H···O10 2.03 Å, 0.28
4: C1-C2-C3-O4 -59°; C2-C3-O4-H17 -95°; C1-C2-C5-C6 57°; C2-C5-C6-S7 113°; C5-C6-S7-C8 65°; hydrogen bond O4-H···O10 1.95 Å, 1.45
5: C1-C2-C3-O4 -71°; C2-C3-O4-H17 171°; C1-C2-C5-C6 178°; C2-C5-C6-S7 173°; C5-C6-S7-C8 65°, 1.53

C=CC(=O)OC[Si](C)(C)C

1: C1-C2-C3-O4 1°; C2-C3-O5-C6 179°; C3-O5-C6-Si7 -94°; O5-C6-Si7-C8 -65°, 0.00
2: C1-C2-C3-O4 2°; C2-C3-O5-C6 178°; C3-O5-C6-Si7 -93°; O5-C6-Si7-C8 -60°, 0.03
3: C1-C2-C3-O4 0°; C2-C3-O5-C6 -180°; C3-O5-C6-Si7 180°; O5-C6-Si7-C8 180°, 0.07
4: C1-C2-C3-O4 -180°; C2-C3-O5-C6 -180°; C3-O5-C6-Si7 -180°; O5-C6-Si7-C8 180°, 0.60
5: C1-C2-C3-O4 179°; C2-C3-O5-C6 179°; C3-O5-C6-Si7 -95°; O5-C6-Si7-C8 58°, 0.62